Calculated bond lengths and angles (isolated molecules, atoms numbered as in the SMILES, hydrogens last)

**C=C([C@H]1[C@H](Cl)N(C=O)[C@@H](Br)S[C@H]1CO)N(N)C#N**

bond: length (Å)
- C1=C2: 1.332
- C2-C3: 1.509
- C3-C4: 1.530
- C4-Cl5: 1.803
- C4-N6: 1.434
- N6-C7: 1.378
- C7=O8: 1.209
- N6-C9: 1.433
- C9-Br10: 1.935
- C9-S11: 1.815
- S11-C12: 1.833
- C12-C13: 1.526
- C13-O14: 1.410
- C2-N15: 1.428
- N15-N16: 1.419
- N15-C17: 1.344
- C17#N18: 1.161
- C12-C3: 1.541

angle: value (degrees)
- C1-C2-C3: 126.9
- C1-C2-N15: 120.6
- C3-C2-N15: 112.4
- C2-C3-C4: 112.4
- C2-C3-C12: 110.4
- C4-C3-C12: 111.9
- C3-C4-Cl5: 109.1
- C3-C4-N6: 111.9
- Cl5-C4-N6: 110.3
- C4-N6-C7: 118.6
- C4-N6-C9: 115.0
- C7-N6-C9: 124.7
- N6-C7-O8: 123.3
- N6-C9-Br10: 114.5

**C=C([C@H]1[C@@H](CO)S[C@H](Br)N(C=O)[C@H]1Cl)N(N)C#N**

bond: length (Å)
- C1=C2: 1.335
- C2-C3: 1.510
- C3-C4: 1.552
- C4-C5: 1.522
- C5-O6: 1.425
- C4-S7: 1.822
- S7-C8: 1.775
- C8-Br9: 1.995
- C8-N10: 1.427
- N10-C11: 1.379
- C11=O12: 1.205
- N10-C13: 1.427
- C13-Cl14: 1.827
- C2-N15: 1.423
- N15-N16: 1.413
- N15-C17: 1.341
- C17#N18: 1.162
- C13-C3: 1.527

angle: value (degrees)
- C1-C2-C3: 126.4
- C1-C2-N15: 119.7
- C3-C2-N15: 113.8
- C2-C3-C4: 113.8
- C2-C3-C13: 113.2
- C4-C3-C13: 114.0
- C3-C4-C5: 115.3
- C3-C4-S7: 112.7
- C5-C4-S7: 107.2
- C4-C5-O6: 106.8
- C4-S7-C8: 98.9
- S7-C8-Br9: 112.3
- S7-C8-N10: 113.1
- Br9-C8-N10: 110.2

**C=C([C@H]1C[C@H](C)CCO1)[Si](C)(C)C**

bond: length (Å)
- C1=C2: 1.339
- C2-C3: 1.518
- C3-C4: 1.525
- C4-C5: 1.526
- C5-C6: 1.520
- C5-C7: 1.524
- C7-C8: 1.516
- C8-O9: 1.421
- C2-Si10: 1.885
- Si10-C11: 1.869
- Si10-C12: 1.868
- Si10-C13: 1.871
- O9-C3: 1.432

angle: value (degrees)
- C1-C2-C3: 122.7
- C1-C2-Si10: 120.7
- C3-C2-Si10: 116.4
- C2-C3-C4: 117.2
- C2-C3-O9: 109.9
- C4-C3-O9: 110.4
- C3-C4-C5: 112.9
- C4-C5-C6: 111.3
- C4-C5-C7: 108.3
- C6-C5-C7: 111.9
- C5-C7-C8: 110.0
- C7-C8-O9: 111.5
- C8-O9-C3: 112.7
- C2-Si10-C11: 112.5

**C=C([C@H]1C[C@@H](C)CCO1)[Si](C)(C)C**

bond: length (Å)
- C1=C2: 1.339
- C2-C3: 1.509
- C3-C4: 1.520
- C4-C5: 1.527
- C5-C6: 1.520
- C5-C7: 1.524
- C7-C8: 1.517
- C8-O9: 1.417
- C2-Si10: 1.883
- Si10-C11: 1.871
- Si10-C12: 1.866
- Si10-C13: 1.870
- O9-C3: 1.428

angle: value (degrees)
- C1-C2-C3: 121.8
- C1-C2-Si10: 121.1
- C3-C2-Si10: 117.1
- C2-C3-C4: 116.5
- C2-C3-O9: 106.1
- C4-C3-O9: 110.4
- C3-C4-C5: 111.3
- C4-C5-C6: 111.3
- C4-C5-C7: 109.3
- C6-C5-C7: 111.8
- C5-C7-C8: 110.4
- C7-C8-O9: 111.2
- C8-O9-C3: 111.9
- C2-Si10-C11: 108.4

**C=C([C@H]1C[C@H](N(C)C)[C@H](Br)C[C@H]1N)P(C)C**

bond: length (Å)
- C1=C2: 1.339
- C2-C3: 1.515
- C3-C4: 1.529
- C4-C5: 1.540
- C5-N6: 1.467
- N6-C7: 1.456
- N6-C8: 1.457
- C5-C9: 1.531
- C9-Br10: 1.966
- C9-C11: 1.515
- C11-C12: 1.533
- C12-N13: 1.463
- C2-P14: 1.829
- P14-C15: 1.842
- P14-C16: 1.832
- C12-C3: 1.543

angle: value (degrees)
- C1-C2-C3: 122.8
- C1-C2-P14: 122.8
- C3-C2-P14: 114.3
- C2-C3-C4: 114.1
- C2-C3-C12: 111.0
- C4-C3-C12: 110.8
- C3-C4-C5: 110.2
- C4-C5-N6: 110.0
- C4-C5-C9: 103.0
- N6-C5-C9: 115.1
- C5-N6-C7: 113.5
- C5-N6-C8: 110.8
- C7-N6-C8: 108.7
- C5-C9-Br10: 116.4

**C=C([C@H]1C[C@H](N(C)C)[C@H](Br)C[C@@H]1N)P(C)C**

bond: length (Å)
- C1=C2: 1.340
- C2-C3: 1.522
- C3-C4: 1.531
- C4-C5: 1.523
- C5-N6: 1.454
- N6-C7: 1.447
- N6-C8: 1.454
- C5-C9: 1.532
- C9-Br10: 1.976
- C9-C11: 1.523
- C11-C12: 1.536
- C12-N13: 1.463
- C2-P14: 1.832
- P14-C15: 1.833
- P14-C16: 1.841
- C12-C3: 1.542

angle: value (degrees)
- C1-C2-C3: 123.3
- C1-C2-P14: 121.0
- C3-C2-P14: 115.7
- C2-C3-C4: 114.4
- C2-C3-C12: 113.3
- C4-C3-C12: 110.0
- C3-C4-C5: 112.0
- C4-C5-N6: 112.6
- C4-C5-C9: 110.6
- N6-C5-C9: 118.9
- C5-N6-C7: 113.1
- C5-N6-C8: 119.0
- C7-N6-C8: 111.2
- C5-C9-Br10: 112.9